Vibrations of CC(=O)N[C@@H]1CC[C@@H](C(C)=O)C1=O, C9H13NO3, calculated (gas phase, harmonic)

Harmonic vibrations (cm^-1): 26, 33, 53, 74, 87, 117, 155, 158, 187, 259, 275, 328, 372, 390, 469, 490, 528, 567, 584, 597, 640, 663, 734, 765, 867, 889, 930, 954, 983, 1007, 1015, 1017, 1046, 1061, 1109, 1145, 1162, 1197, 1202, 1221, 1253, 1263, 1314, 1320, 1325, 1352, 1389, 1399, 1408, 1476, 1482, 1485, 1493, 1505, 1516, 1540, 1747, 1773, 1796, 2992, 3042, 3050, 3058, 3060, 3076, 3114, 3131, 3147, 3148, 3149, 3168, 3609
Zero-point energy: 561.8 kJ/mol
Entropy at 298.15 K (vibrations below 60 cm^-1 counted as 60): 492.2 J/(mol K)
Rotational constants (GHz): 1.759, 0.420, 0.377